**Proton affinities of Fc1ccc(N2CC2)cc1 (calculated, gas phase, 298.15 K, ±0.5 kcal/mol)**

ion formed: atom; proton affinity (kcal/mol)
- Fc1ccc([NH+]2CC2)cc1: N; 218.8